**Geometry (calculated, isolated molecules, Å, at the energy minimum)**

46
C16H22ClN7
H 2.39 2.04 -0.03
Cl -1.57 0.14 -2.99
N -1.34 2.06 1.37
N -1.20 3.09 2.25
N -2.35 3.51 2.65
H -0.27 1.27 -0.22
H 0.12 -3.43 1.73
C -2.63 1.86 1.25
C 1.15 0.53 -3.16
H 3.93 1.34 0.49
H 0.73 -0.32 0.80
C -1.73 -1.58 3.64
N 0.24 0.70 -0.87
H -1.91 -1.46 4.70
H -3.41 -0.81 -0.45
H 2.58 1.90 -2.28
H 0.83 -1.91 -1.80
N -3.27 2.75 2.02
H 2.99 -0.94 0.26
N -0.84 -2.51 3.29
N -3.28 1.01 0.37
C 2.85 1.18 0.45
C 3.14 -0.12 -1.70
C -2.97 -0.24 0.36
H 3.05 -1.12 -2.13
C -2.41 -0.80 2.71
H 3.21 0.90 -3.57
H -1.46 -1.61 -1.14
C -0.82 -2.18 -0.46
H 1.08 -0.54 -3.34
H 1.30 -2.48 -0.22
C 2.52 -0.11 -0.30
C 1.01 -0.38 -0.26
C 2.56 0.88 -2.70
H 2.48 1.14 1.47
H -4.25 2.91 2.14
H -0.23 1.99 -2.34
C -0.61 -2.67 1.99
C -1.23 -1.95 0.97
C 0.64 -1.78 -0.73
C -2.16 -0.98 1.35
H 4.21 0.07 -1.59
H 0.93 1.01 -4.12
H -0.94 -3.23 -0.71
C 0.07 0.96 -2.19
H -3.15 -0.08 3.05
SMILES: C[C@@H]1CCC[C@@H](Cl)N[C@H]1CCc1cnccc1/C=N\c1nnn[nH]1